Isomers (computed, isolated molecules, 298.15 K):

C10H15NO (±0.9 kJ/mol)

isomer	enthalpy above the lowest of these (kJ/mol)
C=C(C)/C(=C/NC(C)=O)C1CC1	0.0
C=C(C)/C(=C\NC(C)=O)C1CC1	9.2

C11H15N3 (±3 kJ/mol)

isomer	enthalpy above the lowest of these (kJ/mol)
CC(C)c1cc(C#N)nc(C(C)C)n1	0.0
C(=N\c1ccccn1)/C1CCNCC1	61.6
C#Cc1[nH]ncc1[C@H](C)[C@H]1CCCN1	226.6